Conformers, calculated (gas phase, atoms numbered as in the SMILES, hydrogens last, machine-learned potential, ±0.4 kJ/mol)

**C=C[C@@H](OC(=O)COC(F)(F)F)[C@@H]1CO1**

{"conformer": "1", "shape": "C1-C2-C3-O4 2°; C2-C3-O4-C5 -153°; C3-O4-C5-O6 0°; O4-C5-C7-O8 173°; C5-C7-O8-C9 -92°", "relative_energy_kj_per_mol": 0.0}
{"conformer": "2", "shape": "C1-C2-C3-O4 109°; C2-C3-O4-C5 -86°; C3-O4-C5-O6 -4°; O4-C5-C7-O8 174°; C5-C7-O8-C9 -93°", "relative_energy_kj_per_mol": 0.3}
{"conformer": "3", "shape": "C1-C2-C3-O4 129°; C2-C3-O4-C5 -152°; C3-O4-C5-O6 -1°; O4-C5-C7-O8 171°; C5-C7-O8-C9 -92°", "relative_energy_kj_per_mol": 1.5}
{"conformer": "4", "shape": "C1-C2-C3-O4 131°; C2-C3-O4-C5 -149°; C3-O4-C5-O6 4°; O4-C5-C7-O8 26°; C5-C7-O8-C9 84°", "relative_energy_kj_per_mol": 1.6}
{"conformer": "5", "shape": "C1-C2-C3-O4 120°; C2-C3-O4-C5 -157°; C3-O4-C5-O6 0°; O4-C5-C7-O8 180°; C5-C7-O8-C9 -179°", "relative_energy_kj_per_mol": 2.3}

**O[C@@H]1CC[C@@H](O)C1**

{"conformer": "1", "shape": "H8-O1-C2-C3 -65°; C4-C5-O6-H15 -65°", "relative_energy_kj_per_mol": 0.0}
{"conformer": "2", "shape": "H8-O1-C2-C3 -62°; C4-C5-O6-H15 174°", "relative_energy_kj_per_mol": 1.2}
{"conformer": "3", "shape": "H8-O1-C2-C3 61°; C4-C5-O6-H15 -63°", "relative_energy_kj_per_mol": 7.4}
{"conformer": "4", "shape": "H8-O1-C2-C3 58°; C4-C5-O6-H15 174°", "relative_energy_kj_per_mol": 7.4}
{"conformer": "5", "shape": "H8-O1-C2-C3 53°; C4-C5-O6-H15 178°", "relative_energy_kj_per_mol": 10.5}

**O[C@@H]1CC[C@H](O)C1**

{"conformer": "1", "shape": "H8-O1-C2-C3 68°; C4-C5-O6-H15 60°; hydrogen bond O1-H···O6 2.07 Å", "relative_energy_kj_per_mol": 0.0}
{"conformer": "2", "shape": "H8-O1-C2-C3 67°; C4-C5-O6-H15 -178°; hydrogen bond O1-H···O6 2.05 Å", "relative_energy_kj_per_mol": 0.5}
{"conformer": "3", "shape": "H8-O1-C2-C3 -62°; C4-C5-O6-H15 -169°", "relative_energy_kj_per_mol": 12.4}
{"conformer": "4", "shape": "H8-O1-C2-C3 -177°; C4-C5-O6-H15 178°", "relative_energy_kj_per_mol": 15.7}

**NN(c1cc(F)c(B(OC=O)OB(O)O)cc1Br)C(F)F**

{"conformer": "1", "shape": "H22-N1-N2-C3 -44°; N1-N2-C3-C4 109°; C5-C7-B8-O9 22°; C7-B8-O9-C10 37°; B8-O9-C10-O11 27°", "relative_energy_kj_per_mol": 0.0}
{"conformer": "2", "shape": "H22-N1-N2-C3 143°; N1-N2-C3-C4 113°; C5-C7-B8-O9 36°; C7-B8-O9-C10 26°; B8-O9-C10-O11 26°", "relative_energy_kj_per_mol": 8.3}
{"conformer": "3", "shape": "H22-N1-N2-C3 -143°; N1-N2-C3-C4 -114°; C5-C7-B8-O9 144°; C7-B8-O9-C10 -20°; B8-O9-C10-O11 169°", "relative_energy_kj_per_mol": 13.7}
{"conformer": "4", "shape": "H22-N1-N2-C3 142°; N1-N2-C3-C4 21°; C5-C7-B8-O9 177°; C7-B8-O9-C10 157°; B8-O9-C10-O11 163°", "relative_energy_kj_per_mol": 13.9}
{"conformer": "5", "shape": "H22-N1-N2-C3 68°; N1-N2-C3-C4 22°; C5-C7-B8-O9 -6°; C7-B8-O9-C10 174°; B8-O9-C10-O11 159°", "relative_energy_kj_per_mol": 19.2}

**C=C[C@@H](CC)OC/C=C/c1ccco1**

{"conformer": "1", "shape": "C1-C2-C3-C4 119°; C2-C3-C4-C5 -177°; C2-C3-O6-C7 69°; C3-O6-C7-C8 68°; O6-C7-C8-C9 -121°", "relative_energy_kj_per_mol": 0.0}
{"conformer": "2", "shape": "C1-C2-C3-C4 120°; C2-C3-C4-C5 -176°; C2-C3-O6-C7 72°; C3-O6-C7-C8 177°; O6-C7-C8-C9 126°", "relative_energy_kj_per_mol": 3.8}
{"conformer": "3", "shape": "C1-C2-C3-C4 121°; C2-C3-C4-C5 -65°; C2-C3-O6-C7 70°; C3-O6-C7-C8 174°; O6-C7-C8-C9 126°", "relative_energy_kj_per_mol": 4.5}
{"conformer": "4", "shape": "C1-C2-C3-C4 114°; C2-C3-C4-C5 61°; C2-C3-O6-C7 71°; C3-O6-C7-C8 -178°; O6-C7-C8-C9 3°", "relative_energy_kj_per_mol": 4.5}
{"conformer": "5", "shape": "C1-C2-C3-C4 -109°; C2-C3-C4-C5 -173°; C2-C3-O6-C7 82°; C3-O6-C7-C8 -175°; O6-C7-C8-C9 127°", "relative_energy_kj_per_mol": 5.2}

**C=C[C@@H](CC)OC/C=C\c1ccco1**

{"conformer": "1", "shape": "C1-C2-C3-C4 124°; C2-C3-C4-C5 -65°; C2-C3-O6-C7 66°; C3-O6-C7-C8 69°; O6-C7-C8-C9 -127°", "relative_energy_kj_per_mol": 0.0}
{"conformer": "2", "shape": "C1-C2-C3-C4 119°; C2-C3-C4-C5 -177°; C2-C3-O6-C7 69°; C3-O6-C7-C8 175°; O6-C7-C8-C9 180°", "relative_energy_kj_per_mol": 0.5}
{"conformer": "3", "shape": "C1-C2-C3-C4 113°; C2-C3-C4-C5 60°; C2-C3-O6-C7 66°; C3-O6-C7-C8 175°; O6-C7-C8-C9 176°", "relative_energy_kj_per_mol": 3.8}
{"conformer": "4", "shape": "C1-C2-C3-C4 -108°; C2-C3-C4-C5 67°; C2-C3-O6-C7 79°; C3-O6-C7-C8 -176°; O6-C7-C8-C9 -85°", "relative_energy_kj_per_mol": 6.7}
{"conformer": "5", "shape": "C1-C2-C3-C4 -125°; C2-C3-C4-C5 64°; C2-C3-O6-C7 159°; C3-O6-C7-C8 -73°; O6-C7-C8-C9 119°", "relative_energy_kj_per_mol": 6.8}